Reaction enthalpies from bond strengths, computed (isolated molecules, 298.15 K, bond dissociation enthalpies in kcal/mol, machine-learned potential, ±0.5 kcal/mol)

N#CC=C=CC1CCC1 + water (O) -> hydroxycyclobutane (OC1CCC1) + C=C=CC#N; broken C-C in N#CC=C=CC1CCC1 79.3, O-H in water (O) 118.6; formed C-O in hydroxycyclobutane (OC1CCC1) 97.7, C-H in C=C=CC#N 88.1; ΔH 197.9 - 185.8 = 12.1 kcal/mol